# Conformers (calculated, gas phase, atoms numbered as in the SMILES, hydrogens last, ±0.1 kcal/mol)

## CCc1cc(-c2ccccc2)[nH]n1

{"conformer": "1", "shape": "C1-C2-C3-C4 74°; C4-C5-C6-C7 28°", "energy_above_the_lowest_kcal_per_mol": 0.00}
{"conformer": "2", "shape": "C1-C2-C3-C4 119°; C4-C5-C6-C7 153°", "energy_above_the_lowest_kcal_per_mol": 0.33}

## CCc1cc(C(=O)OC)[nH]n1

{"conformer": "1", "shape": "C1-C2-C3-C4 -78°; C4-C5-C6-O7 -179°; C5-C6-O8-C9 -179°", "energy_above_the_lowest_kcal_per_mol": 0.00}
{"conformer": "2", "shape": "C1-C2-C3-C4 88°; C4-C5-C6-O7 180°; C5-C6-O8-C9 180°", "energy_above_the_lowest_kcal_per_mol": 0.03}
{"conformer": "3", "shape": "C1-C2-C3-C4 76°; C4-C5-C6-O7 0°; C5-C6-O8-C9 -180°", "energy_above_the_lowest_kcal_per_mol": 0.85}
{"conformer": "4", "shape": "C1-C2-C3-C4 -134°; C4-C5-C6-O7 -1°; C5-C6-O8-C9 -180°", "energy_above_the_lowest_kcal_per_mol": 1.16}

## CCc1cc(C=O)n[nH]1

{"conformer": "1", "shape": "C1-C2-C3-C4 90°; C4-C5-C6-O7 0°", "energy_above_the_lowest_kcal_per_mol": 0.00}
{"conformer": "2", "shape": "C1-C2-C3-C4 90°; C4-C5-C6-O7 180°", "energy_above_the_lowest_kcal_per_mol": 3.82}

## CCc1cc(O)n[nH]1

{"conformer": "1", "shape": "C1-C2-C3-C4 91°; C4-C5-O6-H15 179°", "energy_above_the_lowest_kcal_per_mol": 0.00}
{"conformer": "2", "shape": "C1-C2-C3-C4 90°; C4-C5-O6-H15 0°", "energy_above_the_lowest_kcal_per_mol": 3.24}

## CCc1cc(OC(C)=O)[nH]n1

{"conformer": "1", "shape": "C1-C2-C3-C4 67°; C4-C5-O6-C7 -178°; C5-O6-C7-C8 -180°; hydrogen bond N10-H···O9 2.09 Å", "energy_above_the_lowest_kcal_per_mol": 0.00}
{"conformer": "2", "shape": "C1-C2-C3-C4 -66°; C4-C5-O6-C7 3°; C5-O6-C7-C8 -180°", "energy_above_the_lowest_kcal_per_mol": 1.34}
{"conformer": "3", "shape": "C1-C2-C3-C4 -67°; C4-C5-O6-C7 83°; C5-O6-C7-C8 2°", "energy_above_the_lowest_kcal_per_mol": 5.27}
{"conformer": "4", "shape": "C1-C2-C3-C4 71°; C4-C5-O6-C7 86°; C5-O6-C7-C8 -1°", "energy_above_the_lowest_kcal_per_mol": 5.32}

## CCc1cc(OC)n[nH]1

{"conformer": "1", "shape": "C1-C2-C3-C4 90°; C4-C5-O6-C7 179°", "energy_above_the_lowest_kcal_per_mol": 0.00}
{"conformer": "2", "shape": "C1-C2-C3-C4 91°; C4-C5-O6-C7 0°", "energy_above_the_lowest_kcal_per_mol": 2.71}